Computed heats of reaction (gas phase, 298.15 K, machine-learned potential, ±3 kJ/mol):

reaction: ΔH (kJ/mol) | Gibbs energy of reaction (kJ/mol)
- COC(C)(O)CC(=O)c1cccc(C(C)C)c1 = CC(=O)CC(=O)c1cccc(C(C)C)c1 + CO: 44 | -15
- CC(=O)OC1CC1C(Br)C(Br)C#N = CC(=O)OC1CC1C=CC#N + BrBr: 85 | 33
- C#Cc1c(C(C)Cl)ncc(C#CC2COC3NNCC3C2)c1CCO = C#Cc1c(C=C)ncc(C#CC2COC3NNCC3C2)c1CCO + Cl: 66 | 25
- O=P(O)(O)OC(Cl)B(O)O + Cl = O=P(O)(O)OCB(O)O + ClCl: 121 | 118